## Conformers (computed, gas phase, atoms numbered as in the SMILES, hydrogens last, machine-learned potential, ±0.4 kJ/mol)

### C[S@@](=O)[C@@H]1CC[C@@H]([C@H]2CO2)C1=O

conformer	shape	energy above the lowest (kJ/mol)
1	C1-S2-C4-C5 -166°; C6-C7-C8-C9 -42°	0.00
2	C1-S2-C4-C5 -167°; C6-C7-C8-C9 -28°	0.77
3	C1-S2-C4-C5 -66°; C6-C7-C8-C9 -29°	1.95
4	C1-S2-C4-C5 -167°; C6-C7-C8-C9 -150°	3.37
5	C1-S2-C4-C5 -76°; C6-C7-C8-C9 -41°	5.19

### C[S@@](=O)[C@@H]1CC[C@H]([C@@H]2CO2)C1=O

conformer	shape	energy above the lowest (kJ/mol)
1	C1-S2-C4-C5 -167°; C6-C7-C8-C9 27°	0.00
2	C1-S2-C4-C5 -165°; C6-C7-C8-C9 152°	1.06
3	C1-S2-C4-C5 -168°; C6-C7-C8-C9 44°	6.44